Isomers, calculated (gas phase, 298.15 K)

C10H10F2N2O (±3 kJ/mol):

| isomer | ΔH relative to the lowest isomer listed (kJ/mol) |
| --- | --- |
| N#Cc1ccc(C[C@@](N)(O)C(F)F)cc1 | 0.0 |
| OCCC(F)(F)c1ccc2[nH]ncc2c1 | 32.7 |

C12H15N (±1 kJ/mol):

| isomer | ΔH relative to the lowest isomer listed (kJ/mol) |
| --- | --- |
| C=Cc1cccc(/C=C/CCN)c1 | 0.0 |
| C=Cc1cccc(/C=C\CCN)c1 | 5.3 |

C11H22O (±0.9 kJ/mol):

| isomer | ΔH relative to the lowest isomer listed (kJ/mol) |
| --- | --- |
| CC(C)[C@@H]1CCC[C@H](C(C)C)O1 | 0.0 |
| CC(C)[C@@H]1CCC[C@@H](C(C)C)O1 | 11.2 |

C11H16N2O4 (±1.1 kJ/mol):

| isomer | ΔH relative to the lowest isomer listed (kJ/mol) |
| --- | --- |
| CO[C@@H]1OC[C@H](CC(=O)c2c[nH]cn2)[C@H]1OC | 0.0 |
| CO[C@@H]1OC[C@@H](CC(=O)c2c[nH]cn2)[C@H]1OC | 0.1 |
| CO[C@@H]1OC[C@H](CC(=O)c2c[nH]cn2)[C@@H]1OC | 7.1 |
| CO[C@@H]1OC[C@@H](CC(=O)c2c[nH]cn2)[C@@H]1OC | 8.3 |